# Acidities of COC(=O)N1CC(N)CC1=O (calculated, isolated molecules, 298.15 K, from a machine-learned potential, ±2 kJ/mol)

ion formed,atom,deprotonation enthalpy (kJ/mol)
COC(=O)N1CC(N)[CH-]C1=O,C,1502.6
COC(=O)N1CC([NH-])CC1=O,N,1586.5